Bonds broken and formed, computed (gas phase, 298.15 K, bond dissociation enthalpies in kJ/mol, ±2 kJ/mol)

COC(C)N=[N+]=[N-] + F → CC(F)N=[N+]=[N-] + CO
Broken: C-O in COC(C)N=[N+]=[N-] 343, F-H in F 570
Formed: C-F in CC(F)N=[N+]=[N-] 454, O-H in CO 438
ΔH = 913 - 892 = 21 kJ/mol

CSc1cccc(C#N)c1N + ClCl → CSc1ccc(Cl)c(C#N)c1N + Cl
Broken: C-H in CSc1cccc(C#N)c1N 478, Cl-Cl in ClCl 242
Formed: C-Cl in CSc1ccc(Cl)c(C#N)c1N 405, H-Cl in Cl 431
ΔH = 720 - 836 = -116 kJ/mol

CC(=O)c1ncccc1C#N + O → N#Cc1cccnc1C(=O)O + C
Broken: C-C in CC(=O)c1ncccc1C#N 370, O-H in O 496
Formed: C-O in N#Cc1cccnc1C(=O)O 466, C-H in C 438
ΔH = 866 - 904 = -38 kJ/mol